# Conformers of CC(C)CCc1cccc(S)c1, computed (gas phase, atoms numbered as in the SMILES, hydrogens last, from a machine-learned potential, ±0.004 eV)

conformer	shape	ΔE (eV)
1	C1-C2-C4-C5 174°; C2-C4-C5-C6 -60°; C4-C5-C6-C7 -70°; C9-C10-S11-H27 -179°	0.000
2	C1-C2-C4-C5 63°; C2-C4-C5-C6 60°; C4-C5-C6-C7 -108°; C9-C10-S11-H27 0°	0.000
3	C1-C2-C4-C5 62°; C2-C4-C5-C6 176°; C4-C5-C6-C7 -92°; C9-C10-S11-H27 -2°	0.011
4	C1-C2-C4-C5 61°; C2-C4-C5-C6 176°; C4-C5-C6-C7 -98°; C9-C10-S11-H27 -177°	0.014